Reaction energies, computed (isolated molecules, 298.15 K, ±0.6 to 1.2 kcal/mol)

| reaction | type | heat of reaction (kcal/mol) | ΔG (kcal/mol) |
| --- | --- | --- | --- |
| NCc1ccc(F)s1 + C = CN + Cc1ccc(F)s1 | exchange of groups with methane | 4.5 | 2.4 |
| C=Cn1ccc(N(NC(O)c2coc(C(CO)NO)n2)C(N)=O)n1 + Cl = CC(Cl)n1ccc(N(NC(O)c2coc(C(CO)NO)n2)C(N)=O)n1 | addition of hydrogen chloride to the C=C bond | -17.2 | -5.7 |
| CSc1n[nH]c(SC)n1 + OO = CSc1n[nH]c(S(C)=O)n1 + O | oxidation of the sulfur atom with hydrogen peroxide | -47.9 | -46.3 |
| C[Si](C)(C)C1CCC=CC1[SiH3] + O = C[Si](C)(C)C1CCC(O)CC1[SiH3] | addition of water to the C=C bond | -8.7 | 2.8 |
| ClCC1=NOCC1 + ClCl = ClCC1=NOCC1Cl + Cl | chlorination of a saturated carbon | -28.4 | -27.8 |
| O=[N+]([O-])CCOCc1nnon1 + C = CCOCc1nnon1 + C[N+](=O)[O-] | exchange of groups with methane | 2.8 | -0.8 |
| CN(C)c1ccc(C(F)(F)F)cc1Br + ClCl = CN(C)c1cc(Cl)c(C(F)(F)F)cc1Br + Cl | chlorination of the aromatic ring | -26.1 | -25.3 |
| NC(=O)CC(N)CS + ClCl = NC(=O)CC(N)(Cl)CS + Cl | chlorination of a saturated carbon | -36.0 | -34.9 |